Calculated bond lengths and angles (gas phase, atoms numbered as in the SMILES, hydrogens last)

CC[C@@H](N[C@H]1CO1)C(=O)O:

| bond | length (Å) |
| --- | --- |
| C1-C2 | 1.521 |
| C2-C3 | 1.531 |
| C3-N4 | 1.455 |
| N4-C5 | 1.406 |
| C5-C6 | 1.452 |
| C6-O7 | 1.436 |
| C3-C8 | 1.511 |
| C8=O9 | 1.203 |
| C8-O10 | 1.345 |
| O7-C5 | 1.447 |

| angle | value (degrees) |
| --- | --- |
| C1-C2-C3 | 112.9 |
| C2-C3-N4 | 111.8 |
| C2-C3-C8 | 111.6 |
| N4-C3-C8 | 108.2 |
| C3-N4-C5 | 114.1 |
| N4-C5-C6 | 121.2 |
| N4-C5-O7 | 118.9 |
| C6-C5-O7 | 59.4 |
| C5-C6-O7 | 60.1 |
| C6-O7-C5 | 60.5 |
| C3-C8-O9 | 125.3 |
| C3-C8-O10 | 111.9 |
| O9-C8-O10 | 122.9 |

COC(=O)C[C@@H](Cl)c1ccncc1:

| bond | length (Å) |
| --- | --- |
| C1-O2 | 1.435 |
| O2-C3 | 1.337 |
| C3=O4 | 1.205 |
| C3-C5 | 1.509 |
| C5-C6 | 1.522 |
| C6-Cl7 | 1.795 |
| C6-C8 | 1.504 |
| C8:C9 | 1.389 |
| C9:C10 | 1.391 |
| C10:N11 | 1.333 |
| N11:C12 | 1.337 |
| C12:C13 | 1.388 |
| C13:C8 | 1.392 |

| angle | value (degrees) |
| --- | --- |
| C1-O2-C3 | 114.4 |
| O2-C3-O4 | 123.9 |
| O2-C3-C5 | 111.5 |
| O4-C3-C5 | 124.6 |
| C3-C5-C6 | 110.7 |
| C5-C6-Cl7 | 108.3 |
| C5-C6-C8 | 112.2 |
| Cl7-C6-C8 | 110.7 |
| C6-C8-C9 | 120.2 |
| C6-C8-C13 | 121.9 |
| C9-C8-C13 | 117.8 |
| C8-C9-C10 | 118.9 |
| C9-C10-N11 | 123.9 |
| C10-N11-C12 | 116.7 |

CN[C@@]1(OC)CC[C@@H](Oc2ccccc2Sc2cnccn2)C1:

| bond | length (Å) |
| --- | --- |
| C1-N2 | 1.454 |
| N2-C3 | 1.433 |
| C3-O4 | 1.442 |
| O4-C5 | 1.408 |
| C3-C6 | 1.536 |
| C6-C7 | 1.525 |
| C7-C8 | 1.518 |
| C8-O9 | 1.431 |
| O9-C10 | 1.348 |
| C10:C11 | 1.394 |
| C11:C12 | 1.393 |
| C12:C13 | 1.387 |
| C13:C14 | 1.391 |
| C14:C15 | 1.390 |
| C15-S16 | 1.764 |
| S16-C17 | 1.762 |
| C17:C18 | 1.402 |
| C18:N19 | 1.328 |
| N19:C20 | 1.337 |
| C20:C21 | 1.386 |
| C21:N22 | 1.335 |
| C8-C23 | 1.530 |
| C23-C3 | 1.548 |
| C15:C10 | 1.408 |
| N22:C17 | 1.331 |

| angle | value (degrees) |
| --- | --- |
| C1-N2-C3 | 115.5 |
| N2-C3-O4 | 114.2 |
| N2-C3-C6 | 111.8 |
| N2-C3-C23 | 110.1 |
| O4-C3-C6 | 104.5 |
| O4-C3-C23 | 110.4 |
| C6-C3-C23 | 105.5 |
| C3-O4-C5 | 114.6 |
| C3-C6-C7 | 104.3 |
| C6-C7-C8 | 102.8 |
| C7-C8-O9 | 105.7 |
| C7-C8-C23 | 103.7 |
| O9-C8-C23 | 111.2 |
| C8-O9-C10 | 119.0 |

CN[C@@]1(OC)CC[C@H](Oc2ccccc2Sc2cnccn2)C1:

| bond | length (Å) |
| --- | --- |
| C1-N2 | 1.458 |
| N2-C3 | 1.445 |
| C3-O4 | 1.423 |
| O4-C5 | 1.410 |
| C3-C6 | 1.533 |
| C6-C7 | 1.536 |
| C7-C8 | 1.545 |
| C8-O9 | 1.430 |
| O9-C10 | 1.350 |
| C10:C11 | 1.393 |
| C11:C12 | 1.393 |
| C12:C13 | 1.387 |
| C13:C14 | 1.391 |
| C14:C15 | 1.391 |
| C15-S16 | 1.764 |
| S16-C17 | 1.761 |
| C17:C18 | 1.402 |
| C18:N19 | 1.327 |
| N19:C20 | 1.339 |
| C20:C21 | 1.385 |
| C21:N22 | 1.336 |
| C8-C23 | 1.520 |
| C23-C3 | 1.521 |
| C15:C10 | 1.407 |
| N22:C17 | 1.329 |

| angle | value (degrees) |
| --- | --- |
| C1-N2-C3 | 115.8 |
| N2-C3-O4 | 114.4 |
| N2-C3-C6 | 108.2 |
| N2-C3-C23 | 110.3 |
| O4-C3-C6 | 113.8 |
| O4-C3-C23 | 107.2 |
| C6-C3-C23 | 102.2 |
| C3-O4-C5 | 114.4 |
| C3-C6-C7 | 104.2 |
| C6-C7-C8 | 105.7 |
| C7-C8-O9 | 113.5 |
| C7-C8-C23 | 105.8 |
| O9-C8-C23 | 107.1 |
| C8-O9-C10 | 118.3 |